# Computed reaction enthalpies from bond strengths (gas phase, 298.15 K, bond dissociation enthalpies in kJ/mol, from a machine-learned potential, ±2 kJ/mol)

CCc1cccc(NCC=O)c1 + O (water) -> O=CCNc1cccc(O)c1 + CC (ethane); broken C-C in CCc1cccc(NCC=O)c1 426.3, O-H in O (water) 496.4; formed C-O in O=CCNc1cccc(O)c1 467.7, C-H in CC (ethane) 422.8; ΔH 922.7 - 890.5 = 32.2 kJ/mol